# Conformers (computed, isolated molecules, atoms numbered as in the SMILES, hydrogens last, ±0.4 kJ/mol)

## O=[N+]([O-])c1c(Br)ccc(O)c1Br

conformer	shape	energy above the lowest (kJ/mol)
1	O1-N2-C4-C5 91°; C8-C9-O10-H15 -179°	0.0
2	O1-N2-C4-C5 89°; C8-C9-O10-H15 -1°	13.3

## C=CCC[C@@H](F)c1ccc(F)cc1

conformer	shape	energy above the lowest (kJ/mol)
1	C1-C2-C3-C4 125°; C2-C3-C4-C5 -64°; C3-C4-C5-F6 174°; C4-C5-C7-C8 -74°	0.0
2	C1-C2-C3-C4 -117°; C2-C3-C4-C5 65°; C3-C4-C5-F6 60°; C4-C5-C7-C8 89°	0.5
3	C1-C2-C3-C4 -118°; C2-C3-C4-C5 -179°; C3-C4-C5-F6 61°; C4-C5-C7-C8 -100°	2.6
4	C1-C2-C3-C4 -119°; C2-C3-C4-C5 -177°; C3-C4-C5-F6 176°; C4-C5-C7-C8 106°	2.7
5	C1-C2-C3-C4 0°; C2-C3-C4-C5 179°; C3-C4-C5-F6 61°; C4-C5-C7-C8 79°	3.3

## C=CC[C@@H](O)CC(=O)CC(N)=O

conformer	shape	energy above the lowest (kJ/mol)
1	C1-C2-C3-C4 -121°; C2-C3-C4-O5 -61°; C3-C4-O5-H19 -173°; C3-C4-C6-C7 180°; C4-C6-C7-O8 2°; hydrogen bond O5-H···O8 2.13 Å; hydrogen bond N11-H···O8 2.08 Å	0.0
2	C1-C2-C3-C4 121°; C2-C3-C4-O5 62°; C3-C4-O5-H19 -173°; C3-C4-C6-C7 179°; C4-C6-C7-O8 6°; hydrogen bond O5-H···O8 2.13 Å; hydrogen bond N11-H···O8 2.02 Å	1.3
3	C1-C2-C3-C4 123°; C2-C3-C4-O5 59°; C3-C4-O5-H19 158°; C3-C4-C6-C7 -59°; C4-C6-C7-O8 117°; hydrogen bond O5-H···O12 1.91 Å	4.2
4	C1-C2-C3-C4 120°; C2-C3-C4-O5 169°; C3-C4-O5-H19 85°; C3-C4-C6-C7 178°; C4-C6-C7-O8 -109°; hydrogen bond O5-H···O12 1.90 Å	4.3
5	C1-C2-C3-C4 -118°; C2-C3-C4-O5 -67°; C3-C4-O5-H19 93°; C3-C4-C6-C7 -70°; C4-C6-C7-O8 -51°; hydrogen bond O5-H···O8 1.94 Å; hydrogen bond N11-H···O8 1.99 Å	4.8

## C#Cc1cnnc([C@@H](O)C#C)c1

conformer	shape	energy above the lowest (kJ/mol)
1	N6-C7-C8-O9 6°; C7-C8-O9-H16 -4°; hydrogen bond O9-H···N6 1.95 Å	0.0
2	N6-C7-C8-O9 143°; C7-C8-O9-H16 166°	5.9

## C[C@@H]1C[C@@](CO)(N(C)C)[C@@H]([Si](C)(C)C)CC[C@@H]1S(N)(=O)=O

conformer	shape	energy above the lowest (kJ/mol)
1	C3-C4-C5-O6 41°; C4-C5-O6-H30 -84°; C3-C4-N7-C8 54°; C4-C10-Si11-C12 85°; C16-C17-S18-N19 68°	0.0
2	C3-C4-C5-O6 34°; C4-C5-O6-H30 77°; C3-C4-N7-C8 -77°; C4-C10-Si11-C12 85°; C16-C17-S18-N19 180°	3.7
3	C3-C4-C5-O6 162°; C4-C5-O6-H30 -30°; C3-C4-N7-C8 -41°; C4-C10-Si11-C12 47°; C16-C17-S18-N19 47°; hydrogen bond O6-H···N7 1.95 Å	4.0
4	C3-C4-C5-O6 63°; C4-C5-O6-H30 -91°; C3-C4-N7-C8 -34°; C4-C10-Si11-C12 29°; C16-C17-S18-N19 169°	5.6
5	C3-C4-C5-O6 -94°; C4-C5-O6-H30 -90°; C3-C4-N7-C8 65°; C4-C10-Si11-C12 -37°; C16-C17-S18-N19 68°	9.0

## C[C@@H]1C[C@@](CO)(N(C)C)[C@@H]([Si](C)(C)C)CC[C@H]1S(N)(=O)=O

conformer	shape	energy above the lowest (kJ/mol)
1	C3-C4-C5-O6 -67°; C4-C5-O6-H30 170°; C3-C4-N7-C8 168°; C4-C10-Si11-C12 100°; C16-C17-S18-N19 -63°	0.0
2	C3-C4-C5-O6 62°; C4-C5-O6-H30 -173°; C3-C4-N7-C8 -33°; C4-C10-Si11-C12 -86°; C16-C17-S18-N19 60°	1.0
3	C3-C4-C5-O6 58°; C4-C5-O6-H30 -179°; C3-C4-N7-C8 -161°; C4-C10-Si11-C12 162°; C16-C17-S18-N19 -177°	4.9
4	C3-C4-C5-O6 -65°; C4-C5-O6-H30 -89°; C3-C4-N7-C8 -73°; C4-C10-Si11-C12 -163°; C16-C17-S18-N19 69°	6.7
5	C3-C4-C5-O6 173°; C4-C5-O6-H30 -76°; C3-C4-N7-C8 163°; C4-C10-Si11-C12 -62°; C16-C17-S18-N19 -49°	7.3